Isomers, computed (gas phase, 298.15 K, machine-learned potential, ±1 kJ/mol):

**C3H2ClF**

isomer	relative enthalpy (kJ/mol)
FC1=C[C@@H]1Cl	69
C#C[C@@H](F)Cl	0

**C11H20F4N3O2P**

isomer	relative enthalpy (kJ/mol)
CP(C)[C@@]1(F)[C@@H](OC(F)(F)F)NN[C@H]1[C@@](C)(CN)CC=O	15
CP(C)[C@@]1(F)[C@H](OC(F)(F)F)NN[C@H]1[C@@](C)(CN)CC=O	9
CP(C)[C@@]1(F)[C@@H](OC(F)(F)F)NN[C@@H]1[C@@](C)(CN)CC=O	2
CP(C)[C@]1(F)[C@@H](OC(F)(F)F)NN[C@H]1[C@@](C)(CN)CC=O	0

**C11H16N2O**

isomer	relative enthalpy (kJ/mol)
CN(C)[C@@H](O)/C=C\c1ccc(N)cc1	8
CN(C)[C@@H](O)/C=C/c1ccc(N)cc1	0